**Vibrations of Fc1ccc(-c2ccccn2)cc1 (2-(4-fluorophenyl)pyridine), C11H8FN, calculated (gas phase, harmonic)**

Frequencies (harmonic, cm-1): 51, 72, 127, 196, 294, 319, 384, 410, 423, 452, 501, 556, 576, 627, 646, 726, 737, 755, 795, 830, 841, 863, 903, 962, 983, 988, 1007, 1011, 1032, 1050, 1080, 1114, 1119, 1168, 1179, 1266, 1269, 1292, 1322, 1325, 1338, 1434, 1471, 1505, 1556, 1614, 1637, 1644, 1657, 3172, 3189, 3194, 3209, 3209, 3216, 3218, 3222
Zero-point energy: 101.1 kcal/mol
Entropy at 298.15 K (vibrations below 60 cm^-1 counted as 60): 409.1 J/(mol K)
Rotational constants (GHz): 2.918, 0.401, 0.356